# Calculated conformers (gas phase, atoms numbered as in the SMILES, hydrogens last, machine-learned potential, ±0.1 kcal/mol)

## CN[C@@H]1CCN(C(=O)O)CN1C(C)(C)C

| conformer | shape | energy above the lowest (kcal/mol) |
| --- | --- | --- |
| 1 | C1-N2-C3-C4 -74°; C5-N6-C7-O8 170°; N6-C7-O9-H25 -178°; C10-N11-C12-C13 -162° | 0.00 |
| 2 | C1-N2-C3-C4 -73°; C5-N6-C7-O8 -5°; N6-C7-O9-H25 179°; C10-N11-C12-C13 -45° | 0.39 |
| 3 | C1-N2-C3-C4 -54°; C5-N6-C7-O8 -5°; N6-C7-O9-H25 179°; C10-N11-C12-C13 -49° | 1.99 |
| 4 | C1-N2-C3-C4 65°; C5-N6-C7-O8 171°; N6-C7-O9-H25 -179°; C10-N11-C12-C13 -167° | 2.02 |
| 5 | C1-N2-C3-C4 -53°; C5-N6-C7-O8 -175°; N6-C7-O9-H25 179°; C10-N11-C12-C13 -52° | 3.56 |

## CC(=O)COC(=O)c1cccc(CN)c1

| conformer | shape | energy above the lowest (kcal/mol) |
| --- | --- | --- |
| 1 | C1-C2-C4-O5 -1°; C2-C4-O5-C6 81°; C4-O5-C6-O7 -1°; O5-C6-C8-C9 -1°; C11-C12-C13-N14 44° | 0.00 |
| 2 | C1-C2-C4-O5 -172°; C2-C4-O5-C6 72°; C4-O5-C6-O7 6°; O5-C6-C8-C9 3°; C11-C12-C13-N14 48° | 0.12 |
| 3 | C1-C2-C4-O5 170°; C2-C4-O5-C6 -72°; C4-O5-C6-O7 -5°; O5-C6-C8-C9 176°; C11-C12-C13-N14 46° | 0.17 |
| 4 | C1-C2-C4-O5 5°; C2-C4-O5-C6 78°; C4-O5-C6-O7 -2°; O5-C6-C8-C9 177°; C11-C12-C13-N14 142° | 0.22 |
| 5 | C1-C2-C4-O5 -171°; C2-C4-O5-C6 72°; C4-O5-C6-O7 6°; O5-C6-C8-C9 4°; C11-C12-C13-N14 -91° | 0.37 |

## C=C(C)[C@@H]1CC[C@H](C(=O)OC)C1=O

| conformer | shape | energy above the lowest (kcal/mol) |
| --- | --- | --- |
| 1 | C1-C2-C4-C5 -110°; C6-C7-C8-O9 -27°; C7-C8-O10-C11 176° | 0.00 |
| 2 | C1-C2-C4-C5 -111°; C6-C7-C8-O9 -27°; C7-C8-O10-C11 175° | 0.00 |
| 3 | C1-C2-C4-C5 10°; C6-C7-C8-O9 -32°; C7-C8-O10-C11 175° | 0.48 |
| 4 | C1-C2-C4-C5 -129°; C6-C7-C8-O9 -36°; C7-C8-O10-C11 175° | 0.79 |
| 5 | C1-C2-C4-C5 -113°; C6-C7-C8-O9 117°; C7-C8-O10-C11 -178° | 0.91 |

## CNN(CN(C)c1cccc(P(C)C)c1B(O)O)c1nnon1

| conformer | shape | energy above the lowest (kcal/mol) |
| --- | --- | --- |
| 1 | C1-N2-N3-C4 -120°; N2-N3-C4-N5 112°; N3-C4-N5-C6 -64°; C4-N5-C7-C8 61°; C10-C11-P12-C13 -104° | 0.00 |
| 2 | C1-N2-N3-C4 131°; N2-N3-C4-N5 -58°; N3-C4-N5-C6 171°; C4-N5-C7-C8 -29°; C10-C11-P12-C13 -94° | 0.44 |
| 3 | C1-N2-N3-C4 124°; N2-N3-C4-N5 -114°; N3-C4-N5-C6 -83°; C4-N5-C7-C8 68°; C10-C11-P12-C13 -114° | 1.22 |
| 4 | C1-N2-N3-C4 79°; N2-N3-C4-N5 51°; N3-C4-N5-C6 79°; C4-N5-C7-C8 141°; C10-C11-P12-C13 -88° | 3.80 |
| 5 | C1-N2-N3-C4 68°; N2-N3-C4-N5 94°; N3-C4-N5-C6 68°; C4-N5-C7-C8 90°; C10-C11-P12-C13 99° | 4.13 |